## Bond dissociation enthalpy by substituent (computed, isolated molecules, 298.15 K, machine-learned potential, ±0.5 kcal/mol)

| substituent | molecule | product | bond dissociation enthalpy (kcal/mol) |
| --- | --- | --- | --- |
| dimethylphosphino | Cc1ccc(CC(CO)P(C)C)cc1 | [CH2]C(Cc1ccc(C)cc1)P(C)C + [OH] | 93.4 |
| isopropyl | Cc1ccc(CC(CO)C(C)C)cc1 | [CH2]C(Cc1ccc(C)cc1)C(C)C + [OH] | 93.9 |
| cyclobutyl | Cc1ccc(CC(CO)C2CCC2)cc1 | [CH2]C(Cc1ccc(C)cc1)C1CCC1 + [OH] | 94.4 |
| H | Cc1ccc(CCCO)cc1 | [CH2]CCc1ccc(C)cc1 + [OH] | 94.7 |
| allyl | C=CCC(CO)Cc1ccc(C)cc1 | [CH2]C(CC=C)Cc1ccc(C)cc1 + [OH] | 95.0 |
| 2-thienyl | Cc1ccc(CC(CO)c2cccs2)cc1 | [CH2]C(Cc1ccc(C)cc1)c1cccs1 + [OH] | 95.5 |
| aminomethyl | Cc1ccc(CC(CN)CO)cc1 | [CH2]C(CN)Cc1ccc(C)cc1 + [OH] | 96.4 |
| 2-hydroxyethyl | Cc1ccc(CC(CO)CCO)cc1 | [CH2]C(CCO)Cc1ccc(C)cc1 + [OH] | 96.5 |
| ethynyl | C#CC(CO)Cc1ccc(C)cc1 | C#CC([CH2])Cc1ccc(C)cc1 + [OH] | 96.8 |

| substituent | molecule | product | bond dissociation enthalpy (kcal/mol) |
| --- | --- | --- | --- |
| methoxy | COc1cccc(OCF)c1 | COc1cccc([O])c1 + [CH2]F | 72.3 |
| methylthio | CSc1cccc(OCF)c1 | CSc1cccc([O])c1 + [CH2]F | 72.9 |
| dimethylamino | CN(C)c1cccc(OCF)c1 | CN(C)c1cccc([O])c1 + [CH2]F | 73.1 |
| isopropyl | CC(C)c1cccc(OCF)c1 | CC(C)c1cccc([O])c1 + [CH2]F | 73.4 |
| H | FCOc1ccccc1 | [CH2]F + [O]c1ccccc1 | 73.6 |
| acetamido | CC(=O)Nc1cccc(OCF)c1 | CC(=O)Nc1cccc([O])c1 + [CH2]F | 73.8 |
| vinyl | C=Cc1cccc(OCF)c1 | C=Cc1cccc([O])c1 + [CH2]F | 74.2 |
| carbamoyl | NC(=O)c1cccc(OCF)c1 | NC(=O)c1cccc([O])c1 + [CH2]F | 74.2 |
| acetyl | CC(=O)c1cccc(OCF)c1 | CC(=O)c1cccc([O])c1 + [CH2]F | 74.3 |
| trifluoromethyl | FCOc1cccc(C(F)(F)F)c1 | [CH2]F + [O]c1cccc(C(F)(F)F)c1 | 75.0 |
| nitro | O=[N+]([O-])c1cccc(OCF)c1 | [O]c1cccc([N+](=O)[O-])c1 + [CH2]F | 75.9 |
| methylsulfonyl | CS(=O)(=O)c1cccc(OCF)c1 | CS(=O)(=O)c1cccc([O])c1 + [CH2]F | 76.0 |

| substituent | molecule | product | bond dissociation enthalpy (kcal/mol) |
| --- | --- | --- | --- |
| methylsulfonyl | CS(=O)(=O)BCCF | CS(=O)(=O)B[CH]CF + [H] | 89.4 |
| H | BCCF | B[CH]CF + [H] | 91.0 |
| 4-aminophenyl | Nc1ccc(BCCF)cc1 | Nc1ccc(B[CH]CF)cc1 + [H] | 91.5 |
| 4-methoxyphenyl | COc1ccc(BCCF)cc1 | COc1ccc(B[CH]CF)cc1 + [H] | 91.6 |
| aminomethyl | NCBCCF | NCB[CH]CF + [H] | 91.8 |
| acetamido | CC(=O)NBCCF | CC(=O)NB[CH]CF + [H] | 93.1 |
| fluoro | FBCCF | FB[CH]CF + [H] | 93.7 |